Bond lengths and angles, computed (isolated molecules, atoms numbered as in the SMILES, hydrogens last)

**O=C(O)[C@](/C=N/O)(NO)Oc1nn[nH]n1**

bond: length (Å)
- O1=C2: 1.193
- C2-O3: 1.334
- C2-C4: 1.557
- C4-C5: 1.504
- C5=N6: 1.270
- N6-O7: 1.389
- C4-N8: 1.441
- N8-O9: 1.420
- C4-O10: 1.423
- O10-C11: 1.331
- C11:N12: 1.347
- N12:N13: 1.309
- N13:N14: 1.312
- N14:N15: 1.330
- N15:C11: 1.324
- O3-H16: 0.972
- C5-H17: 1.085
- O7-H18: 0.960
- N8-H19: 1.015
- O9-H20: 0.963
- N14-H21: 1.005

angle: value (degrees)
- O1-C2-O3: 123.9
- O1-C2-C4: 122.4
- O3-C2-C4: 113.6
- C2-C4-C5: 106.6
- C2-C4-N8: 107.5
- C2-C4-O10: 110.2
- C5-C4-N8: 111.9
- C5-C4-O10: 103.8
- N8-C4-O10: 116.5
- C4-C5-N6: 119.4
- C5-N6-O7: 110.8
- C4-N8-O9: 111.0
- C4-O10-C11: 116.8
- O10-C11-N12: 120.8

**O=C(O)[C@](/C=N\O)(NO)Oc1nn[nH]n1**

bond: length (Å)
- O1=C2: 1.199
- C2-O3: 1.333
- C2-C4: 1.539
- C4-C5: 1.521
- C5=N6: 1.273
- N6-O7: 1.402
- C4-N8: 1.433
- N8-O9: 1.428
- C4-O10: 1.435
- O10-C11: 1.328
- C11:N12: 1.349
- N12:N13: 1.313
- N13:N14: 1.311
- N14:N15: 1.328
- N15:C11: 1.324
- O3-H16: 0.966
- C5-H17: 1.079
- O7-H18: 0.960
- N8-H19: 1.014
- O9-H20: 0.961
- N14-H21: 1.005

angle: value (degrees)
- O1-C2-O3: 124.8
- O1-C2-C4: 121.9
- O3-C2-C4: 113.3
- C2-C4-C5: 109.1
- C2-C4-N8: 107.5
- C2-C4-O10: 111.4
- C5-C4-N8: 107.4
- C5-C4-O10: 112.4
- N8-C4-O10: 108.9
- C4-C5-N6: 126.5
- C5-N6-O7: 112.5
- C4-N8-O9: 108.9
- C4-O10-C11: 116.5
- O10-C11-N12: 124.7

**O=C(O)[C@H](CC(F)(F)F)Oc1cc(NC(=O)[C@]2(F)CCCN2)[nH]n1**

bond: length (Å)
- O1=C2: 1.201
- C2-O3: 1.338
- C2-C4: 1.523
- C4-C5: 1.520
- C5-C6: 1.508
- C6-F7: 1.333
- C6-F8: 1.340
- C6-F9: 1.339
- C4-O10: 1.412
- O10-C11: 1.349
- C11:C12: 1.406
- C12:C13: 1.379
- C13-N14: 1.390
- N14-C15: 1.357
- C15=O16: 1.217
- C15-C17: 1.531
- C17-F18: 1.437
- C17-C19: 1.526
- C19-C20: 1.541
- C20-C21: 1.526
- C21-N22: 1.464
- C13:N23: 1.345
- N23:N24: 1.357
- N24:C11: 1.319
- N22-C17: 1.404
- O3-H25: 0.966
- C4-H26: 1.090
- C5-H27: 1.088
- C5-H28: 1.089
- C12-H29: 1.074
- N14-H30: 1.005
- C19-H31: 1.086
- C19-H32: 1.087
- C20-H33: 1.087
- C20-H34: 1.087
- C21-H35: 1.094
- C21-H36: 1.087
- N22-H37: 1.009
- N23-H38: 1.005

angle: value (degrees)
- O1-C2-O3: 124.1
- O1-C2-C4: 122.4
- O3-C2-C4: 113.4
- C2-C4-C5: 108.4
- C2-C4-O10: 113.3
- C5-C4-O10: 107.8
- C4-C5-C6: 113.6
- C5-C6-F7: 113.2
- C5-C6-F8: 110.1
- C5-C6-F9: 111.5
- F7-C6-F8: 107.2
- F7-C6-F9: 107.3
- F8-C6-F9: 107.3
- C4-O10-C11: 114.7

**O=C(O)[C@H](CC(F)(F)F)Oc1cc(NC(=O)[C@@]2(F)CCCN2)[nH]n1**

bond: length (Å)
- O1=C2: 1.201
- C2-O3: 1.330
- C2-C4: 1.538
- C4-C5: 1.512
- C5-C6: 1.505
- C6-F7: 1.336
- C6-F8: 1.337
- C6-F9: 1.343
- C4-O10: 1.434
- O10-C11: 1.343
- C11:C12: 1.404
- C12:C13: 1.380
- C13-N14: 1.387
- N14-C15: 1.355
- C15=O16: 1.220
- C15-C17: 1.527
- C17-F18: 1.420
- C17-C19: 1.524
- C19-C20: 1.526
- C20-C21: 1.523
- C21-N22: 1.468
- C13:N23: 1.344
- N23:N24: 1.357
- N24:C11: 1.324
- N22-C17: 1.409
- O3-H25: 0.981
- C4-H26: 1.093
- C5-H27: 1.087
- C5-H28: 1.088
- C12-H29: 1.074
- N14-H30: 1.006
- C19-H31: 1.091
- C19-H32: 1.086
- C20-H33: 1.089
- C20-H34: 1.087
- C21-H35: 1.093
- C21-H36: 1.088
- N22-H37: 1.006
- N23-H38: 1.006

angle: value (degrees)
- O1-C2-O3: 122.2
- O1-C2-C4: 122.2
- O3-C2-C4: 115.6
- C2-C4-C5: 110.2
- C2-C4-O10: 110.6
- C5-C4-O10: 107.4
- C4-C5-C6: 113.3
- C5-C6-F7: 113.3
- C5-C6-F8: 110.6
- C5-C6-F9: 111.5
- F7-C6-F8: 107.1
- F7-C6-F9: 106.9
- F8-C6-F9: 107.2
- C4-O10-C11: 117.0